Calculated tautomeric equilibria (gas phase, 298.15 K, ±0.3 to 1 kcal/mol):

{"tautomer_a": "COc1n[nH]c(B(O)OCO)n1", "tautomer_b": "COc1nnc(B(O)OCO)[nH]1", "delta_h_a_to_b_kcal_per_mol": 5.1, "delta_g_a_to_b_kcal_per_mol": 4.3}
{"tautomer_a": "COc1n[nH]c(B(O)OCO)n1", "tautomer_b": "COc1nc(B(O)OCO)n[nH]1", "delta_h_a_to_b_kcal_per_mol": 8.1, "delta_g_a_to_b_kcal_per_mol": 7.2}
{"tautomer_a": "COc1n[nH]c(OC)n1", "tautomer_b": "COc1nnc(OC)[nH]1", "delta_h_a_to_b_kcal_per_mol": 6.5, "delta_g_a_to_b_kcal_per_mol": 6.9}
{"tautomer_a": "COc1n[nH]cc1C#N", "tautomer_b": "COc1[nH]ncc1C#N", "delta_h_a_to_b_kcal_per_mol": 1.9, "delta_g_a_to_b_kcal_per_mol": 1.9}
{"tautomer_a": "COc1n[nH]cc1O", "tautomer_b": "COC1N=NC=C1O", "delta_h_a_to_b_kcal_per_mol": 27.7, "delta_g_a_to_b_kcal_per_mol": 28.0}
{"tautomer_a": "COc1n[nH]cc1O", "tautomer_b": "COC1N=NCC1=O", "delta_h_a_to_b_kcal_per_mol": 22.9, "delta_g_a_to_b_kcal_per_mol": 22.7}
{"tautomer_a": "COc1n[nH]cc1O", "tautomer_b": "COC1NN=CC1=O", "delta_h_a_to_b_kcal_per_mol": 13.7, "delta_g_a_to_b_kcal_per_mol": 14.2}
{"tautomer_a": "COc1nc(C(O)(C(F)(F)F)C(F)(F)F)c(F)c(C(N)=O)c1S", "tautomer_b": "COc1nc(C(O)(C(F)(F)F)C(F)(F)F)c(F)c(C(=N)O)c1S", "delta_h_a_to_b_kcal_per_mol": 13.8, "delta_g_a_to_b_kcal_per_mol": 13.5}
{"tautomer_a": "COc1nc(C(O)(C(F)(F)F)C(F)(F)F)c(F)c(C(N)=O)c1S", "tautomer_b": "COC1=NC(C(O)(C(F)(F)F)C(F)(F)F)=C(F)C(C(=N)O)C1=S", "delta_h_a_to_b_kcal_per_mol": 40.8, "delta_g_a_to_b_kcal_per_mol": 40.6}
{"tautomer_a": "COc1nc(C(O)(C(F)(F)F)C(F)(F)F)c(F)c(C(N)=O)c1S", "tautomer_b": "COC1=NC(C(O)(C(F)(F)F)C(F)(F)F)=C(F)C(C(N)=O)C1=S", "delta_h_a_to_b_kcal_per_mol": 27.6, "delta_g_a_to_b_kcal_per_mol": 27.3}
{"tautomer_a": "COc1nc(C=NO)nc(S(N)(=O)=O)c1COC1CCCC1", "tautomer_b": "COC1=C(COC2CCCC2)C(S(N)(=O)=O)=NC(=C=NO)N1", "delta_h_a_to_b_kcal_per_mol": 51.4, "delta_g_a_to_b_kcal_per_mol": 49.8}
{"tautomer_a": "COc1nc(C=NO)nc(S(N)(=O)=O)c1COC1CCCC1", "tautomer_b": "COC1=NC(=CN=O)NC(S(N)(=O)=O)=C1COC1CCCC1", "delta_h_a_to_b_kcal_per_mol": 17.1, "delta_g_a_to_b_kcal_per_mol": 18.1}
{"tautomer_a": "COc1nc(C=NO)nc(S(N)(=O)=O)c1COC1CCCC1", "tautomer_b": "COc1nc(CN=O)nc(S(N)(=O)=O)c1COC1CCCC1", "delta_h_a_to_b_kcal_per_mol": 15.3, "delta_g_a_to_b_kcal_per_mol": 15.4}
{"tautomer_a": "COc1nc(CN)n[nH]1", "tautomer_b": "COc1nnc(CN)[nH]1", "delta_h_a_to_b_kcal_per_mol": 5.2, "delta_g_a_to_b_kcal_per_mol": 5.4}
{"tautomer_a": "COc1nc(CN)n[nH]1", "tautomer_b": "COc1n[nH]c(CN)n1", "delta_h_a_to_b_kcal_per_mol": -0.3, "delta_g_a_to_b_kcal_per_mol": 0.2}
{"tautomer_a": "COc1nc(N(C(=O)c2ncc(C=O)o2)C(C)(C)CC#N)c(O)[nH]1", "tautomer_b": "COc1nc(O)c(N(C(=O)c2ncc(C=O)o2)C(C)(C)CC#N)[nH]1", "delta_h_a_to_b_kcal_per_mol": -0.3, "delta_g_a_to_b_kcal_per_mol": -0.1}
{"tautomer_a": "COc1nc(N)ns1", "tautomer_b": "COc1nc(=N)[nH]s1", "delta_h_a_to_b_kcal_per_mol": 18.3, "delta_g_a_to_b_kcal_per_mol": 18.2}
{"tautomer_a": "COc1nc(O)cc(C)c1P(C)C", "tautomer_b": "COc1[nH]c(=O)cc(C)c1P(C)C", "delta_h_a_to_b_kcal_per_mol": 7.9, "delta_g_a_to_b_kcal_per_mol": 7.7}
{"tautomer_a": "COc1nc(O)cc(C)c1P(C)C", "tautomer_b": "C=C1C=C(O)NC(OC)=C1P(C)C", "delta_h_a_to_b_kcal_per_mol": 36.9, "delta_g_a_to_b_kcal_per_mol": 36.8}
{"tautomer_a": "COc1nc(O)cc(C)c1P(C)C", "tautomer_b": "C=C1CC(O)=NC(OC)=C1P(C)C", "delta_h_a_to_b_kcal_per_mol": 29.2, "delta_g_a_to_b_kcal_per_mol": 29.0}
{"tautomer_a": "COc1nc(O)cc(C)c1P(C)C", "tautomer_b": "COC1=NC(=O)CC(C)=C1P(C)C", "delta_h_a_to_b_kcal_per_mol": 13.9, "delta_g_a_to_b_kcal_per_mol": 13.5}
{"tautomer_a": "COc1nc(SC#Cc2ccccc2)cnc1NC(Cl)CO", "tautomer_b": "COc1nc(SC#Cc2ccccc2)c[nH]c1=NC(Cl)CO", "delta_h_a_to_b_kcal_per_mol": 15.8, "delta_g_a_to_b_kcal_per_mol": 16.0}
{"tautomer_a": "COc1nc[nH]n1", "tautomer_b": "COc1ncn[nH]1", "delta_h_a_to_b_kcal_per_mol": -1.3, "delta_g_a_to_b_kcal_per_mol": -1.5}
{"tautomer_a": "COc1nc[nH]n1", "tautomer_b": "COc1nnc[nH]1", "delta_h_a_to_b_kcal_per_mol": 5.1, "delta_g_a_to_b_kcal_per_mol": 4.9}